# Bond lengths and angles (computed, isolated molecules, atoms numbered as in the SMILES, hydrogens last)

## Fc1ccc2nc(C(F)(F)F)[nH]c2c1

bond: length (Å)
F1-C2: 1.343
C2:C3: 1.400
C3:C4: 1.382
C4:C5: 1.397
C5:N6: 1.386
N6:C7: 1.299
C7-C8: 1.499
C8-F9: 1.344
C8-F10: 1.328
C8-F11: 1.328
C7:N12: 1.368
N12:C13: 1.375
C13:C14: 1.394
C14:C2: 1.377
C13:C5: 1.405

angle: value (degrees)
F1-C2-C3: 117.6
F1-C2-C14: 118.2
C3-C2-C14: 124.2
C2-C3-C4: 120.0
C3-C4-C5: 118.0
C4-C5-N6: 129.5
C4-C5-C13: 120.1
N6-C5-C13: 110.4
C5-N6-C7: 104.1
N6-C7-C8: 124.4
N6-C7-N12: 114.5
C8-C7-N12: 121.1
C7-C8-F9: 109.5
C7-C8-F10: 112.0

## Fc1nc2ccc(C(F)(F)F)cc2[nH]1

bond: length (Å)
F1-C2: 1.310
C2:N3: 1.286
N3:C4: 1.394
C4:C5: 1.391
C5:C6: 1.386
C6:C7: 1.402
C7-C8: 1.499
C8-F9: 1.342
C8-F10: 1.339
C8-F11: 1.336
C7:C12: 1.389
C12:C13: 1.385
C13:N14: 1.386
N14:C2: 1.359
C13:C4: 1.407

angle: value (degrees)
F1-C2-N3: 125.2
F1-C2-N14: 118.3
N3-C2-N14: 116.5
C2-N3-C4: 103.0
N3-C4-C5: 129.3
N3-C4-C13: 110.7
C5-C4-C13: 120.0
C4-C5-C6: 117.9
C5-C6-C7: 121.1
C6-C7-C8: 119.1
C6-C7-C12: 122.1
C8-C7-C12: 118.7
C7-C8-F9: 111.8
C7-C8-F10: 111.9

## N#Cc1ccc2nc(Br)[nH]c2c1

bond: length (Å)
N1#C2: 1.158
C2-C3: 1.434
C3:C4: 1.410
C4:C5: 1.382
C5:C6: 1.394
C6:N7: 1.388
N7:C8: 1.297
C8-Br9: 1.857
C8:N10: 1.366
N10:C11: 1.379
C11:C12: 1.387
C12:C3: 1.393
C11:C6: 1.407

angle: value (degrees)
N1-C2-C3: 179.8
C2-C3-C4: 119.1
C2-C3-C12: 118.9
C4-C3-C12: 122.0
C3-C4-C5: 121.1
C4-C5-C6: 117.8
C5-C6-N7: 129.2
C5-C6-C11: 120.3
N7-C6-C11: 110.6
C6-N7-C8: 103.8
N7-C8-Br9: 125.3
N7-C8-N10: 114.9
Br9-C8-N10: 119.8
C8-N10-C11: 106.0

## N#Cc1ccc2nc(CO)[nH]c2c1

bond: length (Å)
N1#C2: 1.159
C2-C3: 1.434
C3:C4: 1.410
C4:C5: 1.382
C5:C6: 1.395
C6:N7: 1.383
N7:C8: 1.307
C8-C9: 1.491
C9-O10: 1.418
C8:N11: 1.363
N11:C12: 1.376
C12:C13: 1.387
C13:C3: 1.393
C12:C6: 1.408

angle: value (degrees)
N1-C2-C3: 179.9
C2-C3-C4: 119.1
C2-C3-C13: 118.9
C4-C3-C13: 121.9
C3-C4-C5: 121.0
C4-C5-C6: 118.0
C5-C6-N7: 129.6
C5-C6-C12: 120.1
N7-C6-C12: 110.3
C6-N7-C8: 104.4
N7-C8-C9: 125.2
N7-C8-N11: 113.9
C9-C8-N11: 120.9
C8-C9-O10: 107.2